# Spider of single atoms of C, H and S, C13H12S13, calculated

Start (Å):
S (1.43, -0.04, 0.03); C (-0.25, 1.25, -0.04); S (-1.12, 0.60, -0.07); H (-1.19, -0.59, 0.04); C (-0.41, -1.27, 0.10); S (0.84, -1.22, 0.07); H (2.43, 0.95, 0.68); C (3.40, 1.41, 1.07); S (4.32, 1.91, 0.10); H (4.99, 2.13, -0.91); C (0.98, 2.45, 0.59); S (1.40, 3.44, 1.11); H (1.72, 4.27, 0.14); C (2.05, 5.06, -0.88); S (-0.93, 2.49, 0.71); H (-1.44, 3.49, 1.05); C (-1.79, 4.22, 0.13); S (-2.17, 5.04, -0.95); H (-2.45, 1.01, 0.55); C (-3.32, 1.42, 1.10); S (-4.26, 1.71, 0.09); H (-5.07, 2.03, -0.90); C (-2.43, -1.04, 0.60); S (-3.49, -1.41, 1.07); H (-4.25, -1.66, 0.08); C (-5.04, -2.14, -0.91); S (-0.96, -2.49, 0.66); H (-1.46, -3.49, 1.08); C (-1.62, -4.33, 0.12); S (-2.10, -5.10, -0.92); H (0.93, -2.45, 0.69); C (1.41, -3.46, 1.12); S (1.83, -4.28, 0.06); H (2.10, -5.02, -0.92); C (2.43, -0.98, 0.72); S (3.38, -1.49, 1.17); H (4.27, -1.65, 0.10); C (5.02, -1.98, -0.99)

Relaxed: C4H2S4, C2H2S3, C2H2S2, 2 CH2S, C2HS and CHS
Energy released: 3205 kcal/mol, ±2%